Torsional profiles of O=C1C=CC[C@@H](O)C1, computed (isolated molecules, the rest relaxed at each angle, atoms numbered as in the SMILES, hydrogens last, ±0.004 eV)

C5-C6-O7-H14 angle (degrees): relative energy (eV)
0: 0.069
60: 0.000
120: 0.043
180: 0.002
240: 0.071
300: 0.027